Calculated bond dissociation enthalpy by substituent (isolated molecules, 298.15 K, machine-learned potential, ±0.02 eV)

substituent: molecule; product; bond dissociation enthalpy (eV)
- formyl: CC#CCC(Cl)C=O; CC#CC[CH]C=O + [Cl]; 3.204
- acetoxy: CC#CCC(Cl)OC(C)=O; CC#CC[CH]OC(C)=O + [Cl]; 3.655
- H: CC#CCCCl; [CH2]CC#CC + [Cl]; 3.709
- propargyl: C#CCC(Cl)CC#CC; C#CC[CH]CC#CC + [Cl]; 3.744
- hydroxymethyl: CC#CCC(Cl)CO; CC#CC[CH]CO + [Cl]; 3.772
- 4-cyanophenyl: CC#CCC(Cl)c1ccc(C#N)cc1; CC#CC[CH]c1ccc(C#N)cc1 + [Cl]; 3.131
- methyl: CC#CCC(C)Cl; CC#CC[CH]C + [Cl]; 3.735

- methoxy: COC(=O)CC(=O)CCl; CO[C]=O + [CH2]C(=O)CCl; 3.752
- carboxymethyl: O=C(O)CC(=O)CC(=O)CCl; O=[C]CC(=O)O + [CH2]C(=O)CCl; 3.395
- dimethylamino: CN(C)C(=O)CC(=O)CCl; CN(C)[C]=O + [CH2]C(=O)CCl; 3.431
- isopropyl: CC(C)C(=O)CC(=O)CCl; CC(C)[C]=O + [CH2]C(=O)CCl; 3.349
- H: O=CCC(=O)CCl; [CH]=O + [CH2]C(=O)CCl; 3.298
- mercapto: O=C(S)CC(=O)CCl; O=[C]S + [CH2]C(=O)CCl; 3.187